Electron affinities of radicals, calculated (isolated molecules, 298.15 K, ±0.5 kcal/mol)

radical,anion,electron affinity (kcal/mol)
[NH]C(=O)C1CCCCC1C1CC1,[NH-]C(=O)C1CCCCC1C1CC1,67.4
NC(=O)[C]1CCCCC1C1CC1,NC(=O)[C-]1CCCCC1C1CC1,32.5